Bond dissociation enthalpies (calculated, gas phase, 298.15 K, ±0.02 eV)

**N#CN1CCOC(F)C1**

bond: radicals formed | bond dissociation enthalpy (eV)
- C-F: N#CN1C[CH]OCC1 + [F] (fluorine atom) | 5.054
- C-N: [C]#N + FC1C[N]CCO1 | 4.694
- C-H: N#CN1CCO[C](F)C1 + [H] (hydrogen atom) | 4.306
- C-H: N#CN1C[CH]OC(F)C1 + [H] (hydrogen atom) | 4.305
- C-H: N#CN1[CH]COC(F)C1 + [H] (hydrogen atom) | 4.132
- C-H: N#CN1[CH]C(F)OCC1 + [H] (hydrogen atom) | 4.074

**CC(=O)NCOCC=O**

- N-H: CC(=O)[N]COCC=O + [H] (hydrogen atom) | 4.798
- C-H: [CH2]C(=O)NCOCC=O + [H] (hydrogen atom) | 4.290
- C-N: C[C]=O (acetyl radical) + [NH]COCC=O | 4.250
- C-N: CC([NH])=O + [CH2]OCC=O | 4.245
- C-H: CC(=O)N[CH]OCC=O + [H] (hydrogen atom) | 4.204
- C-C: [CH3] (methyl radical) + O=[C]NCOCC=O | 3.909
- C-H: CC(=O)NCOC[C]=O + [H] (hydrogen atom) | 3.871
- C-O: [CH2]NC(C)=O + [O]CC=O | 3.669
- C-H: CC(=O)NCO[CH]C=O + [H] (hydrogen atom) | 3.647
- C-C: [CH2]OCNC(C)=O + [CH]=O (formyl radical) | 3.548
- C-O: CC(=O)NC[O] + [CH2]C=O | 3.427

**COC(=O)C(F)Cl**

- C-F: COC(=O)[CH]Cl + [F] (fluorine atom) | 4.390
- C-O: C[O] (methoxy radical) + O=[C]C(F)Cl | 4.347
- C-H: [CH2]OC(=O)C(F)Cl + [H] (hydrogen atom) | 4.343
- C-H: COC(=O)[C](F)Cl + [H] (hydrogen atom) | 4.000
- C-O: [CH3] (methyl radical) + [O]C(=O)C(F)Cl | 3.937
- C-C: CO[C]=O + F[CH]Cl | 3.759
- C-Cl: COC(=O)[CH]F + [Cl] (chlorine atom) | 3.259